Calculated addition of methanol to the carbonyl group with CO by substituent (gas phase, 298.15 K, from a machine-learned potential, ±0.02 eV)

| substituent | molecule | product | reaction enthalpy (eV) |
| --- | --- | --- | --- |
| carboxy | NC(=O)CC(=O)CC(=O)O | COC(O)(CC(N)=O)CC(=O)O | -0.568 |
| vinyl | C=CCC(=O)CC(N)=O | C=CCC(O)(CC(N)=O)OC | -0.556 |
| mercapto | NC(=O)CC(=O)CS | COC(O)(CS)CC(N)=O | -0.555 |
| phenyl | NC(=O)CC(=O)Cc1ccccc1 | COC(O)(CC(N)=O)Cc1ccccc1 | -0.531 |
| 4-aminophenyl | NC(=O)CC(=O)Cc1ccc(N)cc1 | COC(O)(CC(N)=O)Cc1ccc(N)cc1 | -0.507 |
| cyclobutyl | NC(=O)CC(=O)CC1CCC1 | COC(O)(CC(N)=O)CC1CCC1 | -0.474 |
| methyl | CCC(=O)CC(N)=O | CCC(O)(CC(N)=O)OC | -0.465 |
| hydroxymethyl | NC(=O)CC(=O)CCO | COC(O)(CCO)CC(N)=O | -0.391 |